Calculated electron affinities of radicals (isolated molecules, 298.15 K, ±0.02 eV):

| radical | anion | electron affinity (eV) |
| --- | --- | --- |
| [CH2]S(=O)(=O)CC(=O)NCCO | [CH2-]S(=O)(=O)CC(=O)NCCO | 2.828 |
| CS(=O)(=O)[CH]C(=O)NCCO | CS(=O)(=O)[CH-]C(=O)NCCO | 3.341 |
| CS(=O)(=O)CC(=O)[N]CCO | CS(=O)(=O)CC(=O)[N-]CCO | 3.648 |
| CS(=O)(=O)CC(=O)NCC[O] | CS(=O)(=O)CC(=O)NCC[O-] | 2.854 |
| CC(C)(C)c1cccc(O[CH]S(C)(=O)=O)c1 | CC(C)(C)c1cccc(O[CH-]S(C)(=O)=O)c1 | 2.217 |
| [CH2]S(=O)(=O)COc1cccc(C(C)(C)C)c1 | [CH2-]S(=O)(=O)COc1cccc(C(C)(C)C)c1 | 2.600 |
| CN(C)C#CC1NC(C(=O)OCNNCN)[C](C(=O)O)CS1 | CN(C)C#CC1NC(C(=O)OCNNCN)[C-](C(=O)O)CS1 | 2.356 |
| CN(C)C#CC1NC(C(=O)OCNNCN)C(C([O])=O)CS1 | CN(C)C#CC1NC(C(=O)OCNNCN)C(C(=O)[O-])CS1 | 4.269 |
| [NH]C(=O)c1cc2cccc(C(N)=O)c2[nH]1 | [NH-]C(=O)c1cc2cccc(C(N)=O)c2[nH]1 | 3.364 |
| [NH]C(=O)c1cccc2cc(C(N)=O)[nH]c12 | [NH-]C(=O)c1cccc2cc(C(N)=O)[nH]c12 | 3.524 |
| NC(=O)C1=Cc2cccc(C(N)=O)c2[N]1 | NC(=O)c1cc2cccc(C(N)=O)c2[n-]1 | 3.347 |
| [CH2]S(=O)(=O)NCC(=O)O | [CH2-]S(=O)(=O)NCC(=O)O | 2.872 |
| CS(=O)(=O)[N]CC(=O)O | CS(=O)(=O)[N-]CC(=O)O | 3.770 |
| CS(=O)(=O)N[CH]C(=O)O | CS(=O)(=O)N[CH-]C(=O)O | 2.259 |